Isomers of C11H12O3S (calculated, isolated molecules, 298.15 K, machine-learned potential, ±0.7 kcal/mol)

isomer: relative enthalpy (kcal/mol)
C=C[C@H](OC/C=C/c1cccs1)C(=O)O: 15.6
CS(=O)(=O)/C=C\[C@H](C=O)c1ccccc1: 14.6
COc1ccc(/C=C/C(=O)OCS)cc1: 0.0